Interaction energies (computed, isolated molecules, molecules kept rigid in the shapes that they have in contact, zero with the same shapes far apart, machine-learned potential, ±0.1 kcal/mol)

CC/C=C/Cl and CC(C)=O, Cl···C

distance (Å)	interaction energy (kcal/mol)
3.55	-3.5
3.75	-5.1
3.95	-5.4
4.15	-5.2
4.35	-4.7
4.65	-3.8
4.95	-3.0
5.45	-2.0
5.95	-1.3
6.95	-0.6
7.95	-0.3
9.95	-0.1

CC(=S)S and CC=O, S···C

distance (Å)	interaction energy (kcal/mol)
3.11	-2.7
3.31	-4.4
3.51	-4.8
3.71	-4.5
3.91	-4.0
4.21	-3.2
4.51	-2.4
5.01	-1.5
5.51	-1.0
6.51	-0.5
7.51	-0.3
9.51	-0.1

OCCC1=CC1 and c1cc[nH]c1, O···H

distance (Å)	interaction energy (kcal/mol)
1.54	-2.0
1.74	-5.8
1.94	-6.6
2.14	-6.2
2.34	-5.4
2.64	-4.1
2.94	-3.1
3.44	-1.9
3.94	-1.2
4.94	-0.6
5.94	-0.3
7.94	-0.1